Computed conformers (isolated molecules, atoms numbered as in the SMILES, hydrogens last, from a machine-learned potential, ±0.1 kcal/mol)

C#CO[C@@H](c1cnncn1)c1ccn[nH]1

conformer: shape, ΔE (kcal/mol)
- 1: C2-O3-C4-C5 64°; O3-C4-C5-C6 -109°; O3-C4-C11-C12 106°, 0.00
- 2: C2-O3-C4-C5 170°; O3-C4-C5-C6 -106°; O3-C4-C11-C12 106°, 0.39
- 3: C2-O3-C4-C5 68°; O3-C4-C5-C6 31°; O3-C4-C11-C12 -149°, 0.55
- 4: C2-O3-C4-C5 -68°; O3-C4-C5-C6 -83°; O3-C4-C11-C12 91°; hydrogen bond N15-H···N10 2.26 Å, 0.63

C=C(/C=C/C1CC1)c1ccc(C#N)cc1

- 1: C1-C2-C3-C4 169°; C3-C4-C5-C6 144°; C1-C2-C8-C9 -53°, 0.00
- 2: C1-C2-C3-C4 39°; C3-C4-C5-C6 -145°; C1-C2-C8-C9 33°, 1.38
- 3: C1-C2-C3-C4 -179°; C3-C4-C5-C6 17°; C1-C2-C8-C9 89°, 2.09
- 4: C1-C2-C3-C4 180°; C3-C4-C5-C6 -35°; C1-C2-C8-C9 90°, 2.39

C=C(/C=C\C1CC1)c1ccc(C#N)cc1

- 1: C1-C2-C3-C4 152°; C3-C4-C5-C6 -156°; C1-C2-C8-C9 -44°, 0.00
- 2: C1-C2-C3-C4 -46°; C3-C4-C5-C6 -155°; C1-C2-C8-C9 148°, 0.24
- 3: C1-C2-C3-C4 -151°; C3-C4-C5-C6 117°; C1-C2-C8-C9 43°, 1.72
- 4: C1-C2-C3-C4 -41°; C3-C4-C5-C6 -47°; C1-C2-C8-C9 -31°, 2.39